# Enthalpies of isomers (calculated, gas phase, 298.15 K)

## C10H10FNO2 (±0.01 eV)

isomer: relative enthalpy (eV)
Cc1ccc(/C=N\OC(=O)CF)cc1: 0.081
Cc1ccc(/C=N/OC(=O)CF)cc1: 0.000

## C8H12F2N2O3 (±0.03 eV)

O/N=C/[C@H]1N[C@H]2C[C@H](C(F)F)OC[C@H]2O1: 1.388
Cc1oc(O)nc1O[C@H](C(F)F)N(C)C: 0.000

## C11H20N6O2S2 (±0.013 eV)

CN(CS(=O)(=O)N[C@H]1NCN[C@@H]2SCC[C@@H]12)c1cnc[nH]1: 0.232
CN(CS(=O)(=O)N[C@H]1NCN[C@H]2SCC[C@H]12)c1cnc[nH]1: 0.099
CN(CS(=O)(=O)N[C@H]1NCN[C@@H]2SCC[C@H]12)c1cnc[nH]1: 0.010
CN(CS(=O)(=O)N[C@H]1NCN[C@H]2SCC[C@@H]12)c1cnc[nH]1: 0.000

## C10H14O2 (±0.01 eV)

C=C[C@H](OC/C=C\C=O)C(=C)C: 0.150
C=C[C@H](OC/C=C/C=O)C(=C)C: 0.000

## C12H22Si (±0.01 eV)

CC(C)[C@@H]1C=C[C@H]([Si](C)(C)C)C=C1: 0.015
CC(C)[C@@H]1C=C[C@@H]([Si](C)(C)C)C=C1: 0.000

## C11H13ClO (±0.01 eV)

CC(C)[C@H]1O[C@H]1c1ccc(Cl)cc1: 0.023
CC(C)[C@H]1O[C@@H]1c1ccc(Cl)cc1: 0.000

## C11H9NO2S (±0.011 eV)

N#Cc1ccc([C@H](O)/C=C\C(=O)S)cc1: 0.006
N#Cc1ccc([C@H](O)/C=C/C(=O)S)cc1: 0.000

## C11H10F3NO (±0.03 eV)

C#Cc1ccc(OC(F)(F)F)cc1N(C)C: 2.268
C#Cc1cc(OC(F)(F)F)nc(C(C)C)c1: 1.506
CN(C)c1ccc2cc(C(F)(F)F)oc2c1: 0.831
CN(C)c1cc2ccc(C(F)(F)F)cc2o1: 0.473
C=Cc1cccc(C(F)(F)F)c1NC(C)=O: 0.088
C=Cc1cccc(NC(=O)CC(F)(F)F)c1: 0.000